**Tautomers, calculated (gas phase, 298.15 K, machine-learned potential, ±1.4 kJ/mol)**

tautomer A: tautomer B, ΔH (A to B) (kJ/mol), ΔG (A to B) (kJ/mol), B at equilibrium (%)
- O=CCC(O)=CCO: O=C(C=CO)CCO, -57.4, -52.3, >99
- O=CCC(=O)CCO: O=C(C=CO)CCO, -19.9, -15.0, >99
- O=CC=C(O)CCO: O=C(C=CO)CCO, -11.5, -9.4, 98
- O=CCC(=O)CCl: O=C(C=CO)CCl, -16.8, -12.0, >99
- O=CC=C(O)CCl: O=C(C=CO)CCl, -2.0, -2.7, 75
- O=CCC(O)=CCl: O=C(C=CO)CCl, -44.5, -40.3, >99
- OC=CC(O)=CCl: O=C(C=CO)CCl, -49.6, -49.7, >99
- O=CC=C(O)C[SiH3]: O=C(C=CO)C[SiH3], -3.9, -4.3, 85
- OC=CC(O)=C[SiH3]: O=C(C=CO)C[SiH3], -61.3, -61.6, >99
- O=CCC(=O)C[SiH3]: O=C(C=CO)C[SiH3], -22.2, -16.1, >99
- O=CCC(O)=C[SiH3]: O=C(C=CO)C[SiH3], -55.6, -51.6, >99
- O=CCC(=O)C=C(O)O: O=C(O)CC(=O)C=CO, -33.6, -31.5, >99
- O=CCC(O)=CC(=O)O: O=C(O)CC(=O)C=CO, -6.0, -2.9, 77
- O=CC=C(O)CC(=O)O: O=C(O)CC(=O)C=CO, -4.7, -2.6, 74
- O=CCC(=O)CC(=O)O: O=C(O)CC(=O)C=CO, -14.4, -7.4, 95